Conformers (computed, gas phase, atoms numbered as in the SMILES, hydrogens last, from a machine-learned potential, ±0.004 eV):

CN(CS(=O)(=O)[C@@H]1c2ccnc(F)c2[C@H](F)[C@@H]1Cl)B(O)O:

conformer: shape | energy above the lowest (eV)
- 1: C1-N2-C3-S4 -76°; N2-C3-S4-O5 114°; C3-S4-C7-C8 69°; C1-N2-B19-O20 -8°; N2-B19-O20-H32 -179° | 0.000
- 2: C1-N2-C3-S4 82°; N2-C3-S4-O5 -68°; C3-S4-C7-C8 68°; C1-N2-B19-O20 176°; N2-B19-O20-H32 173° | 0.043
- 3: C1-N2-C3-S4 -79°; N2-C3-S4-O5 48°; C3-S4-C7-C8 -149°; C1-N2-B19-O20 -9°; N2-B19-O20-H32 172° | 0.067

CN(CS(=O)(=O)[C@@H]1c2ccnc(F)c2[C@H](F)[C@H]1Cl)B(O)O:

- 1: C1-N2-C3-S4 96°; N2-C3-S4-O5 75°; C3-S4-C7-C8 52°; C1-N2-B19-O20 -168°; N2-B19-O20-H32 28°; hydrogen bond O20-H···O5 1.99 Å | 0.000
- 2: C1-N2-C3-S4 75°; N2-C3-S4-O5 162°; C3-S4-C7-C8 177°; C1-N2-B19-O20 172°; N2-B19-O20-H32 171° | 0.097
- 3: C1-N2-C3-S4 -81°; N2-C3-S4-O5 44°; C3-S4-C7-C8 -85°; C1-N2-B19-O20 -180°; N2-B19-O20-H32 178° | 0.126
- 4: C1-N2-C3-S4 76°; N2-C3-S4-O5 -60°; C3-S4-C7-C8 46°; C1-N2-B19-O20 -4°; N2-B19-O20-H32 -175° | 0.132
- 5: C1-N2-C3-S4 -76°; N2-C3-S4-O5 -28°; C3-S4-C7-C8 -177°; C1-N2-B19-O20 171°; N2-B19-O20-H32 178° | 0.156

CC(=O)NC[C@@H]1N[C@@]2(C(N)=O)CC[C@@H]2CS1:

- 1: C1-C2-N4-C5 179°; C2-N4-C5-C6 -80°; N4-C5-C6-N7 83°; N7-C8-C9-N10 32°; C8-C9-N10-H25 -20°; hydrogen bond N7-H···O3 2.07 Å; hydrogen bond N10-H···O3 2.05 Å | 0.000
- 2: C1-C2-N4-C5 -172°; C2-N4-C5-C6 76°; N4-C5-C6-N7 -166°; N7-C8-C9-N10 29°; C8-C9-N10-H25 -175° | 0.064
- 3: C1-C2-N4-C5 -175°; C2-N4-C5-C6 78°; N4-C5-C6-N7 -165°; N7-C8-C9-N10 28°; C8-C9-N10-H25 -175° | 0.073
- 4: C1-C2-N4-C5 -175°; C2-N4-C5-C6 79°; N4-C5-C6-N7 -168°; N7-C8-C9-N10 47°; C8-C9-N10-H25 -19°; C5 on C6 axial; C9 on C8 axial; C12 on C8 equatorial; C13 on C14 equatorial | 0.103
- 5: C1-C2-N4-C5 -178°; C2-N4-C5-C6 -80°; N4-C5-C6-N7 -56°; N7-C8-C9-N10 28°; C8-C9-N10-H25 -174° | 0.116

CC(=O)NC[C@@H]1N[C@]2(C(N)=O)CC[C@H]2CS1:

- 1: C1-C2-N4-C5 178°; C2-N4-C5-C6 -70°; N4-C5-C6-N7 89°; N7-C8-C9-N10 -38°; C8-C9-N10-H25 -180°; C5 on C6 equatorial; C9 on C8 axial; C12 on C8 equatorial; C13 on C14 equatorial; hydrogen bond N7-H···O3 2.04 Å | 0.000
- 2: C1-C2-N4-C5 -174°; C2-N4-C5-C6 76°; N4-C5-C6-N7 -167°; N7-C8-C9-N10 -39°; C8-C9-N10-H25 175°; C5 on C6 equatorial; C9 on C8 axial; C12 on C8 equatorial; C13 on C14 equatorial | 0.010
- 3: C1-C2-N4-C5 -180°; C2-N4-C5-C6 91°; N4-C5-C6-N7 -53°; N7-C8-C9-N10 -38°; C8-C9-N10-H25 -179°; C5 on C6 equatorial; C9 on C8 axial; C12 on C8 equatorial; C13 on C14 equatorial | 0.020
- 4: C1-C2-N4-C5 -177°; C2-N4-C5-C6 -53°; N4-C5-C6-N7 -40°; N7-C8-C9-N10 -33°; C8-C9-N10-H25 30°; C5 on C6 equatorial; C9 on C8 axial; C12 on C8 equatorial; C13 on C14 equatorial; hydrogen bond N10-H···O3 2.00 Å | 0.192

O=C(Cc1ccc(Cl)cc1)OCCCl:

- 1: O1-C2-C3-C4 88°; C2-C3-C4-C5 82°; O1-C2-O11-C12 -6°; C2-O11-C12-C13 -79°; O11-C12-C13-Cl14 -63° | 0.000
- 2: O1-C2-C3-C4 96°; C2-C3-C4-C5 -81°; O1-C2-O11-C12 -1°; C2-O11-C12-C13 79°; O11-C12-C13-Cl14 62° | 0.022
- 3: O1-C2-C3-C4 93°; C2-C3-C4-C5 100°; O1-C2-O11-C12 -3°; C2-O11-C12-C13 83°; O11-C12-C13-Cl14 175° | 0.028
- 4: O1-C2-C3-C4 -101°; C2-C3-C4-C5 80°; O1-C2-O11-C12 1°; C2-O11-C12-C13 178°; O11-C12-C13-Cl14 66° | 0.033
- 5: O1-C2-C3-C4 -4°; C2-C3-C4-C5 -90°; O1-C2-O11-C12 1°; C2-O11-C12-C13 78°; O11-C12-C13-Cl14 62° | 0.045

Cc1ccc([C@@H](CN)Cc2ccccc2)cc1:

- 1: C4-C5-C6-C7 125°; C5-C6-C7-N8 -60°; C6-C7-N8-H26 -179°; C5-C6-C9-C10 63°; C6-C9-C10-C11 86° | 0.000
- 2: C4-C5-C6-C7 124°; C5-C6-C7-N8 -61°; C6-C7-N8-H26 179°; C5-C6-C9-C10 60°; C6-C9-C10-C11 80° | 0.000
- 3: C4-C5-C6-C7 -59°; C5-C6-C7-N8 -59°; C6-C7-N8-H26 54°; C5-C6-C9-C10 170°; C6-C9-C10-C11 105° | 0.029
- 4: C4-C5-C6-C7 -56°; C5-C6-C7-N8 -170°; C6-C7-N8-H26 55°; C5-C6-C9-C10 64°; C6-C9-C10-C11 88° | 0.046
- 5: C4-C5-C6-C7 122°; C5-C6-C7-N8 -174°; C6-C7-N8-H26 -79°; C5-C6-C9-C10 61°; C6-C9-C10-C11 -95° | 0.046